Computed enthalpies of isomers (isolated molecules, 298.15 K):

**C8H6F3NO2 (±1 kJ/mol)**

isomer: relative enthalpy (kJ/mol)
O=C(CC(F)(F)F)/N=C/c1ccco1: 0
O=C(CC(F)(F)F)/N=C\c1ccco1: 6

**C11H20O (±0.9 kJ/mol)**

C=CC[C@@H]1CC[C@@H](COC)CC1: 0
C=CC[C@@H]1CC[C@H](COC)CC1: 7

**C8H10F2O4 (±3 kJ/mol)**

C=C[C@H](OC(=O)CCC(=O)O)C(F)F: 0
C=C[C@H](OC(=O)COC(C)=O)C(F)F: 53
C=C[C@H](OC(=O)CC(F)F)C(=O)OC: 60
C=C[C@H](OC(=O)CC(=O)OC)C(F)F: 64